Distorted molecules: calculated positions (pm) and forces (nN, ±0.014); atoms in the order of the SMILES, hydrogens last

OC[C@@H]1CC[C@H](c2ccccc2)C1

Energy above the relaxed shape: 74 zJ

O1: at (10.3, -184.4, -257.9); force (-0.224, 1.744, 0.913)
C2: at (-66.9, -76.5, -317.5); force (0.221, -2.525, 2.159)
C3: at (-47.9, 44.5, -230.3); force (-0.152, 1.652, -1.733)
C4: at (100.8, 83.6, -212.2); force (0.131, 1.628, -2.930)
C5: at (137.1, 48.8, -71.7); force (-0.788, 2.954, 0.795)
C6: at (7.9, 85.5, 4.3); force (-0.887, 1.343, -0.229)
C7: at (-0.5, 37.7, 145.4); force (0.074, -2.637, 0.598)
C8: at (-23.0, 122.4, 253.3); force (0.270, 2.923, -4.727)
C9: at (-30.2, 75.1, 378.1); force (0.364, 1.972, 5.810)
C10: at (-8.0, -57.1, 408.1); force (-0.838, -0.714, 1.221)
C11: at (10.5, -146.0, 306.2); force (0.218, -2.102, -2.016)
C12: at (13.0, -100.8, 174.8); force (-0.067, 2.428, -0.071)
C13: at (-102.8, 30.5, -88.7); force (1.393, -1.840, 0.313)
H14: at (-1.9, -264.0, -306.6); force (-0.356, -1.100, -0.921)
H15: at (-172.1, -105.9, -323.4); force (-0.092, 0.140, 0.180)
H16: at (-30.6, -65.1, -416.3); force (0.574, 0.987, -1.726)
H17: at (-97.6, 125.6, -288.0); force (0.174, -0.465, 0.916)
H18: at (163.0, 35.8, -288.8); force (-0.044, -0.160, 0.449)
H19: at (111.6, 193.3, -233.8); force (-0.176, -1.347, 0.795)
H20: at (157.3, -54.6, -66.5); force (0.485, -1.892, 0.619)
H21: at (219.6, 110.0, -35.0); force (0.260, -0.586, 0.087)
H22: at (-5.7, 197.2, 6.3); force (0.698, -1.263, -0.155)
H23: at (-30.1, 230.0, 227.6); force (-0.175, -1.116, 0.880)
H24: at (-40.3, 146.6, 464.1); force (-0.174, -1.176, -1.577)
H25: at (-14.8, -92.4, 509.6); force (0.181, 0.084, 0.283)
H26: at (20.5, -254.0, 321.4); force (0.048, 0.798, 0.383)
H27: at (27.3, -167.3, 92.7); force (0.156, -0.889, -0.525)
H28: at (-198.2, 75.0, -75.2); force (-1.206, 0.882, 0.325)
H29: at (-113.5, -76.5, -66.1); force (-0.068, 0.274, -0.115)

OOCCc1cccs1

Energy above the relaxed shape: 143 zJ

O1: at (-65.9, -248.7, 138.9); force (-0.008, 0.074, 0.045)
O2: at (46.1, -218.4, 51.6); force (0.014, 0.008, -0.038)
C3: at (-8.5, -190.6, -75.8); force (0.023, -0.029, 0.052)
C4: at (-96.7, -66.3, -79.5); force (-0.174, 0.056, 0.611)
C5: at (-30.2, 53.7, -20.0); force (0.585, 1.318, 1.150)
C6: at (60.4, 138.6, -77.4); force (0.638, 0.679, -0.141)
C7: at (108.4, 238.0, 12.3); force (1.421, 0.849, -1.925)
C8: at (53.6, 227.1, 136.8); force (7.808, 9.078, -0.905)
S9: at (-43.7, 112.3, 143.4); force (-10.598, -12.326, 1.434)
H10: at (-57.1, -176.1, 202.0); force (-0.027, -0.040, -0.024)
H11: at (-64.0, -277.4, -112.0); force (0.007, 0.016, -0.007)
H12: at (80.4, -176.5, -137.4); force (0.006, 0.000, -0.007)
H13: at (-121.5, -46.1, -183.9); force (0.016, 0.092, 0.038)
H14: at (-190.3, -87.3, -28.0); force (-0.005, -0.023, -0.004)
H15: at (91.5, 130.0, -180.4); force (0.090, 0.100, -0.051)
H16: at (179.8, 314.4, -14.6); force (-0.016, -0.058, -0.098)
H17: at (70.9, 289.2, 223.0); force (0.215, 0.205, -0.129)